Calculated conformers (gas phase, atoms numbered as in the SMILES, hydrogens last, from a machine-learned potential, ±0.4 kJ/mol):

c1cnc2c(c1)N[C@@H](CN[C@]13CCCSC[C@H]1NCC3)CC2

{"conformer": "1", "shape": "N7-C8-C9-N10 -59°; C8-C9-N10-C11 172°; C9-N10-C11-C12 -174°", "delta_e_kj_per_mol": 0.0}
{"conformer": "2", "shape": "N7-C8-C9-N10 -55°; C8-C9-N10-C11 -85°; C9-N10-C11-C12 -45°", "delta_e_kj_per_mol": 2.0}
{"conformer": "3", "shape": "N7-C8-C9-N10 63°; C8-C9-N10-C11 -165°; C9-N10-C11-C12 -57°", "delta_e_kj_per_mol": 3.3}
{"conformer": "4", "shape": "N7-C8-C9-N10 -173°; C8-C9-N10-C11 -179°; C9-N10-C11-C12 -64°", "delta_e_kj_per_mol": 3.7}
{"conformer": "5", "shape": "N7-C8-C9-N10 -50°; C8-C9-N10-C11 -162°; C9-N10-C11-C12 -51°", "delta_e_kj_per_mol": 4.0}

COC(C[C@@H]1CO1)(OC)[S@@](C)=O

{"conformer": "1", "shape": "C1-O2-C3-C4 -64°; O2-C3-C4-C5 87°; C3-C4-C5-C6 -111°; O2-C3-O8-C9 56°; O2-C3-S10-C11 64°", "delta_e_kj_per_mol": 0.0}
{"conformer": "2", "shape": "C1-O2-C3-C4 -55°; O2-C3-C4-C5 -49°; C3-C4-C5-C6 -90°; O2-C3-O8-C9 -40°; O2-C3-S10-C11 175°", "delta_e_kj_per_mol": 1.7}
{"conformer": "3", "shape": "C1-O2-C3-C4 54°; O2-C3-C4-C5 -178°; C3-C4-C5-C6 -106°; O2-C3-O8-C9 -44°; O2-C3-S10-C11 156°", "delta_e_kj_per_mol": 3.8}
{"conformer": "4", "shape": "C1-O2-C3-C4 -172°; O2-C3-C4-C5 172°; C3-C4-C5-C6 156°; O2-C3-O8-C9 -57°; O2-C3-S10-C11 -158°", "delta_e_kj_per_mol": 4.6}
{"conformer": "5", "shape": "C1-O2-C3-C4 -61°; O2-C3-C4-C5 -54°; C3-C4-C5-C6 142°; O2-C3-O8-C9 178°; O2-C3-S10-C11 31°", "delta_e_kj_per_mol": 5.7}

COC(C[C@@H]1CO1)(OC)[S@](C)=O

{"conformer": "1", "shape": "C1-O2-C3-C4 64°; O2-C3-C4-C5 -92°; C3-C4-C5-C6 158°; O2-C3-O8-C9 -53°; O2-C3-S10-C11 -63°", "delta_e_kj_per_mol": 0.0}
{"conformer": "2", "shape": "C1-O2-C3-C4 -42°; O2-C3-C4-C5 -173°; C3-C4-C5-C6 -98°; O2-C3-O8-C9 64°; O2-C3-S10-C11 43°", "delta_e_kj_per_mol": 2.3}
{"conformer": "3", "shape": "C1-O2-C3-C4 -66°; O2-C3-C4-C5 -43°; C3-C4-C5-C6 158°; O2-C3-O8-C9 -167°; O2-C3-S10-C11 -68°", "delta_e_kj_per_mol": 4.0}
{"conformer": "4", "shape": "C1-O2-C3-C4 59°; O2-C3-C4-C5 175°; C3-C4-C5-C6 -111°; O2-C3-O8-C9 -57°; O2-C3-S10-C11 -68°", "delta_e_kj_per_mol": 7.2}
{"conformer": "5", "shape": "C1-O2-C3-C4 -173°; O2-C3-C4-C5 -175°; C3-C4-C5-C6 159°; O2-C3-O8-C9 -58°; O2-C3-S10-C11 56°", "delta_e_kj_per_mol": 8.7}

COC(=O)c1cccc(S(N)(=O)=O)c1CCc1cncnc1

{"conformer": "1", "shape": "C1-O2-C3-O4 -1°; O2-C3-C5-C6 -35°; C8-C9-S10-N11 -115°; C9-S10-N11-H29 97°; C9-C14-C15-C16 88°", "delta_e_kj_per_mol": 0.0}
{"conformer": "2", "shape": "C1-O2-C3-O4 2°; O2-C3-C5-C6 35°; C8-C9-S10-N11 -117°; C9-S10-N11-H29 106°; C9-C14-C15-C16 -91°", "delta_e_kj_per_mol": 5.9}
{"conformer": "3", "shape": "C1-O2-C3-O4 1°; O2-C3-C5-C6 15°; C8-C9-S10-N11 -121°; C9-S10-N11-H29 -132°; C9-C14-C15-C16 -104°", "delta_e_kj_per_mol": 9.5}
{"conformer": "4", "shape": "C1-O2-C3-O4 -2°; O2-C3-C5-C6 -36°; C8-C9-S10-N11 113°; C9-S10-N11-H29 -94°; C9-C14-C15-C16 114°", "delta_e_kj_per_mol": 10.6}
{"conformer": "5", "shape": "C1-O2-C3-O4 1°; O2-C3-C5-C6 -150°; C8-C9-S10-N11 5°; C9-S10-N11-H29 -116°; C9-C14-C15-C16 91°", "delta_e_kj_per_mol": 13.3}

C[S@@](=O)/C=C(/c1ccc(C(F)(F)F)cc1)C1CC1

{"conformer": "1", "shape": "C1-S2-C4-C5 127°; C4-C5-C6-C7 -34°; C8-C9-C10-F11 -97°; C4-C5-C16-C17 60°", "delta_e_kj_per_mol": 0.0}
{"conformer": "2", "shape": "C1-S2-C4-C5 131°; C4-C5-C6-C7 -32°; C8-C9-C10-F11 161°; C4-C5-C16-C17 129°", "delta_e_kj_per_mol": 0.0}
{"conformer": "3", "shape": "C1-S2-C4-C5 115°; C4-C5-C6-C7 -35°; C8-C9-C10-F11 149°; C4-C5-C16-C17 132°", "delta_e_kj_per_mol": 0.2}
{"conformer": "4", "shape": "C1-S2-C4-C5 93°; C4-C5-C6-C7 58°; C8-C9-C10-F11 102°; C4-C5-C16-C17 -115°", "delta_e_kj_per_mol": 1.3}
{"conformer": "5", "shape": "C1-S2-C4-C5 -169°; C4-C5-C6-C7 35°; C8-C9-C10-F11 62°; C4-C5-C16-C17 -139°", "delta_e_kj_per_mol": 3.1}

C[S@@](=O)/C=C(\c1ccc(C(F)(F)F)cc1)C1CC1

{"conformer": "1", "shape": "C1-S2-C4-C5 119°; C4-C5-C6-C7 -93°; C8-C9-C10-F11 -145°; C4-C5-C16-C17 -143°", "delta_e_kj_per_mol": 0.0}
{"conformer": "2", "shape": "C1-S2-C4-C5 149°; C4-C5-C6-C7 55°; C8-C9-C10-F11 -134°; C4-C5-C16-C17 -17°", "delta_e_kj_per_mol": 2.7}
{"conformer": "3", "shape": "C1-S2-C4-C5 148°; C4-C5-C6-C7 -127°; C8-C9-C10-F11 109°; C4-C5-C16-C17 -16°", "delta_e_kj_per_mol": 2.9}
{"conformer": "4", "shape": "C1-S2-C4-C5 120°; C4-C5-C6-C7 -58°; C8-C9-C10-F11 -161°; C4-C5-C16-C17 15°", "delta_e_kj_per_mol": 6.9}